Computed tautomers (gas phase, 298.15 K, machine-learned potential, ±0.4 kcal/mol)

{"tautomer_a": "NCCNC(=O)CCl", "tautomer_b": "NCCNC(O)=CCl", "delta_h_a_to_b_kcal_per_mol": 22.1, "delta_g_a_to_b_kcal_per_mol": 23.4}
{"tautomer_a": "NCCNC(=O)CCl", "tautomer_b": "NCCN=C(O)CCl", "delta_h_a_to_b_kcal_per_mol": 13.4, "delta_g_a_to_b_kcal_per_mol": 14.4}